Enthalpies of isomers of C16H22S (calculated, isolated molecules, 298.15 K, ±0.3 kcal/mol):

isomer	ΔH relative to the lowest isomer listed (kcal/mol)
c1ccc(SC[C@H]2CCCC[C@H]3CC[C@@H]32)cc1	1.4
c1ccc(SC[C@H]2CCCC[C@H]3CC[C@H]32)cc1	3.2
c1ccc(SC[C@H]2CCCC[C@@H]3CC[C@H]32)cc1	3.1
c1ccc(SC[C@H]2CCCC[C@@H]3CC[C@@H]32)cc1	0.0